Reaction energies (computed, isolated molecules, 298.15 K, from a machine-learned potential, ±3 kJ/mol)

{"reaction": "CN=C(C)CC(=O)N(C)CCN + O ⇌ CC(=O)CC(=O)N(C)CCN + CN", "heat_of_reaction_kj_per_mol": 3.3, "delta_g_kj_per_mol": -0.9}
{"reaction": "O=[N+]([O-])c1cnc(CO)cc1C1CC1 + O ⇌ OCc1cc(C2CC2)ccn1 + O[N+](=O)[O-]", "heat_of_reaction_kj_per_mol": 104.6, "delta_g_kj_per_mol": 98.9}
{"reaction": "NCC1COC(Cl)(C(=O)OO)C1 + Cl ⇌ NCC1COC(C(=O)OO)C1 + ClCl", "heat_of_reaction_kj_per_mol": 125.2, "delta_g_kj_per_mol": 120.6}
{"reaction": "CN(C)C(NC(=O)c1ccccc1)C(=O)O + CO ⇌ COC(=O)C(NC(=O)c1ccccc1)N(C)C + O", "heat_of_reaction_kj_per_mol": -12.7, "delta_g_kj_per_mol": -10.0}
{"reaction": "O=C(C=Cc1ccc(Cl)o1)OCc1ccc(F)cc1 + Cl ⇌ O=C(C=Cc1ccco1)OCc1ccc(F)cc1 + ClCl", "heat_of_reaction_kj_per_mol": 110.6, "delta_g_kj_per_mol": 107.4}
{"reaction": "OCCOCC(F)F ⇌ C=COCC(F)F + O", "heat_of_reaction_kj_per_mol": 24.6, "delta_g_kj_per_mol": -20.0}
{"reaction": "CC(=O)Oc1cc([N+](=O)[O-])ccc1-c1ccccc1 + O ⇌ CC(=O)Oc1ccccc1-c1ccccc1 + O[N+](=O)[O-]", "heat_of_reaction_kj_per_mol": 125.7, "delta_g_kj_per_mol": 119.8}
{"reaction": "Cc1cc2c(Cl)ccc(Cl)c2[nH]1 + Cl ⇌ Cc1cc2cccc(Cl)c2[nH]1 + ClCl", "heat_of_reaction_kj_per_mol": 124.9, "delta_g_kj_per_mol": 122.9}